**Tautomeric equilibria, calculated (gas phase, 298.15 K, ±0.02 eV)**

| tautomer A | tautomer B | ΔH (A to B) (eV) | ΔG (A to B) (eV) |
| --- | --- | --- | --- |
| O=[N+]([O-])c1ccc2ccc(S)nc2c1 | O=[N+]([O-])c1ccc2ccc(=S)[nH]c2c1 | -0.059 | -0.047 |
| OCc1ccc2ccc(S)nc2c1 | OCc1ccc2c(c1)=NC(=S)CC=2 | 1.638 | 1.626 |
| OCc1ccc2ccc(S)nc2c1 | OCc1ccc2ccc(=S)[nH]c2c1 | -0.085 | -0.080 |
| Oc1ccc2ccc(-c3ccccc3)nc2c1 | O=C1C=Cc2ccc(-c3ccccc3)nc2C1 | 0.401 | 0.371 |
| Oc1ccc2ccc(-c3ccccc3)nc2c1 | O=c1ccc2ccc(-c3ccccc3)[nH]c-2c1 | 0.613 | 0.604 |
| Oc1ccc2ccc(Br)cc2n1 | O=C1CC=c2ccc(Br)cc2=N1 | 1.548 | 1.503 |
| Oc1ccc2ccc(Br)cc2n1 | O=c1ccc2ccc(Br)cc2[nH]1 | -0.105 | -0.114 |
| Oc1ccc2ccc(Br)nc2c1 | O=C1C=Cc2ccc(Br)nc2C1 | 0.455 | 0.425 |
| Oc1ccc2ccc(Br)nc2c1 | O=c1ccc2ccc(Br)[nH]c-2c1 | 0.770 | 0.759 |
| Oc1ccc2ccc(C(F)(F)F)nc2c1 | O=C1C=Cc2ccc(C(F)(F)F)nc2C1 | 0.416 | 0.386 |
| Oc1ccc2ccc(C(F)(F)F)nc2c1 | O=c1ccc2ccc(C(F)(F)F)[nH]c-2c1 | 0.709 | 0.696 |